## Conformers of CC(=O)OCC(=C=O)CC(=O)O, calculated (gas phase, atoms numbered as in the SMILES, hydrogens last, from a machine-learned potential, ±0.004 eV)

conformer	shape	relative energy (eV)
1	C1-C2-O4-C5 -175°; C2-O4-C5-C6 82°; O4-C5-C6-C7 96°; C5-C6-C9-C10 83°; C6-C9-C10-O11 10°	0.000
2	C1-C2-O4-C5 178°; C2-O4-C5-C6 84°; O4-C5-C6-C7 100°; C5-C6-C9-C10 -57°; C6-C9-C10-O11 -11°	0.029
3	C1-C2-O4-C5 178°; C2-O4-C5-C6 85°; O4-C5-C6-C7 101°; C5-C6-C9-C10 -65°; C6-C9-C10-O11 -97°; hydrogen bond O12-H···O3 1.80 Å	0.059
4	C1-C2-O4-C5 -180°; C2-O4-C5-C6 -179°; O4-C5-C6-C7 111°; C5-C6-C9-C10 -67°; C6-C9-C10-O11 -3°	0.085